Effects of one substituent, computed (isolated molecules, 298.15 K, ±0.5 kcal/mol)

**Addition of hydrogen cyanide to the carbonyl group with C#N**

substituent	molecule	product	reaction enthalpy (kcal/mol)
carboxy	CCC(=O)CC(=O)O	CCC(O)(C#N)CC(=O)O	-13.6
acetamido	CCC(=O)CNC(C)=O	CCC(O)(C#N)CNC(C)=O	-13.1
vinyl	C=CCC(=O)CC	C=CCC(O)(C#N)CC	-12.9
acetoxy	CCC(=O)COC(C)=O	CCC(O)(C#N)COC(C)=O	-11.9
4-nitrophenyl	CCC(=O)Cc1ccc([N+](=O)[O-])cc1	CCC(O)(C#N)Cc1ccc([N+](=O)[O-])cc1	-11.9
methylsulfonyl	CCC(=O)CS(C)(=O)=O	CCC(O)(C#N)CS(C)(=O)=O	-11.8
fluoro	CCC(=O)CF	CCC(O)(C#N)CF	-11.4
hydroxy	CCC(=O)CO	CCC(O)(C#N)CO	-11.2
methyl	CCC(=O)CC	CCC(O)(C#N)CC	-10.7
H	2-butanone (CCC(C)=O)	CCC(C)(O)C#N	-10.5
trifluoromethyl	CCC(=O)CC(F)(F)F	CCC(O)(C#N)CC(F)(F)F	-10.0
cyanomethyl	CCC(=O)CCC#N	CCC(O)(C#N)CCC#N	-10.0

**Bond dissociation enthalpy**

substituent	molecule	product	bond dissociation enthalpy (kcal/mol)
mercapto	CC(C)c1cccc(CS)c1	CC(C)c1c[c]ccc1 + [CH2]S	96.3
chloro	CC(C)c1cccc(CCl)c1	CC(C)c1c[c]ccc1 + [CH2]Cl	100.7
H	Cc1cccc(C(C)C)c1	[CH3] + CC(C)c1c[c]ccc1	102.8
2-hydroxyethyl	CC(C)c1cccc(CCCO)c1	CC(C)c1c[c]ccc1 + [CH2]CCO	103.4
methoxymethyl	COCCc1cccc(C(C)C)c1	[CH2]COC + CC(C)c1c[c]ccc1	103.5
propargyl	C#CCCc1cccc(C(C)C)c1	C#CC[CH2] + CC(C)c1c[c]ccc1	103.5
aminomethyl	CC(C)c1cccc(CCN)c1	CC(C)c1c[c]ccc1 + [CH2]CN	103.8
benzyl	CC(C)c1cccc(CCc2ccccc2)c1	CC(C)c1c[c]ccc1 + [CH2]Cc1ccccc1	104.9
trifluoromethyl	CC(C)c1cccc(CC(F)(F)F)c1	CC(C)c1c[c]ccc1 + [CH2]C(F)(F)F	105.5

**Proton affinity**

substituent	molecule	product	proton affinity (kcal/mol)
nitro	Cc1cc([N+](=O)[O-])no1	Cc1cc([N+](=O)[O-])[nH+]o1	192.9
cyano	Cc1cc(C#N)no1	Cc1cc(C#N)[nH+]o1	193.5
fluoro	Cc1cc(F)no1	Cc1cc(F)[nH+]o1	200.5
methylsulfonyl	Cc1cc(S(C)(=O)=O)no1	Cc1cc(S(C)(=O)=O)[nH+]o1	200.9
chloro	Cc1cc(Cl)no1	Cc1cc(Cl)[nH+]o1	203.9
carboxy	Cc1cc(C(=O)O)no1	Cc1cc(C(=O)O)[nH+]o1	204.4
acetyl	CC(=O)c1cc(C)on1	CC(=O)c1cc(C)o[nH+]1	205.5
H	Cc1ccno1	Cc1cc[nH+]o1	207.8
ethynyl	C#Cc1cc(C)on1	C#Cc1cc(C)o[nH+]1	208.7
hydroxy	Cc1cc(O)no1	Cc1cc(O)[nH+]o1	209.0
mercapto	Cc1cc(S)no1	Cc1cc(S)[nH+]o1	209.1
ethyl	CCc1cc(C)on1	CCc1cc(C)o[nH+]1	214.9
hydroxymethyl	Cc1cc(CO)no1	Cc1cc(CO)[nH+]o1	215.4
isopropyl	Cc1cc(C(C)C)no1	Cc1cc(C(C)C)[nH+]o1	215.9
cyclopropyl	Cc1cc(C2CC2)no1	Cc1cc(C2CC2)[nH+]o1	216.1
tert-butyl	Cc1cc(C(C)(C)C)no1	Cc1cc(C(C)(C)C)[nH+]o1	217.1
benzyl	Cc1cc(Cc2ccccc2)no1	Cc1cc(Cc2ccccc2)[nH+]o1	218.4
aminomethyl	Cc1cc(CN)no1	Cc1cc(CN)[nH+]o1	219.3
acetamido	CC(=O)Nc1cc(C)on1	CC(=O)Nc1cc(C)o[nH+]1	219.8
dimethylamino	Cc1cc(N(C)C)no1	Cc1cc(N(C)C)[nH+]o1	224.5